Proton affinities (computed, gas phase, 298.15 K, from a machine-learned potential, ±1.9 kJ/mol)

Fc1ccc(F)nn1

ion formed: atom | proton affinity (kJ/mol)
Fc1ccc(F)[nH+]n1: N | 846.5

CCc1ccc(O)cc1

CCc1ccc([OH2+])cc1: O | 756.1

CC(=O)C1CCOC1

CC(=[OH+])C1CCOC1: O | 867.9
CC(=O)C1CC[OH+]C1: O | 864.5